**Calculated conformers (gas phase, atoms numbered as in the SMILES, hydrogens last, machine-learned potential, ±0.1 kcal/mol)**

**CN[C@@]1(Br)CC[C@](NN)([C@@H](CO)P(C)C)C1**

| conformer | shape | energy above the lowest (kcal/mol) |
| --- | --- | --- |
| 1 | C1-N2-C3-Br4 -60°; C6-C7-N8-N9 163°; C7-N8-N9-H26 154°; C6-C7-C10-C11 58°; C7-C10-C11-O12 60° | 0.00 |
| 2 | C1-N2-C3-Br4 60°; C6-C7-N8-N9 -63°; C7-N8-N9-H26 -158°; C6-C7-C10-C11 176°; C7-C10-C11-O12 -171° | 1.40 |
| 3 | C1-N2-C3-Br4 -63°; C6-C7-N8-N9 -67°; C7-N8-N9-H26 147°; C6-C7-C10-C11 165°; C7-C10-C11-O12 50° | 3.13 |
| 4 | C1-N2-C3-Br4 60°; C6-C7-N8-N9 -60°; C7-N8-N9-H26 -84°; C6-C7-C10-C11 178°; C7-C10-C11-O12 -134° | 3.87 |
| 5 | C1-N2-C3-Br4 -64°; C6-C7-N8-N9 170°; C7-N8-N9-H26 32°; C6-C7-C10-C11 65°; C7-C10-C11-O12 -140° | 5.09 |

**CN[C@@]1(Br)CC[C@](NN)([C@H](CO)P(C)C)C1**

| conformer | shape | energy above the lowest (kcal/mol) |
| --- | --- | --- |
| 1 | C1-N2-C3-Br4 66°; C6-C7-N8-N9 -72°; C7-N8-N9-H26 -93°; C6-C7-C10-C11 -54°; C7-C10-C11-O12 -64° | 0.00 |
| 2 | C1-N2-C3-Br4 -64°; C6-C7-N8-N9 -73°; C7-N8-N9-H26 151°; C6-C7-C10-C11 -63°; C7-C10-C11-O12 169° | 1.92 |
| 3 | C1-N2-C3-Br4 -65°; C6-C7-N8-N9 -68°; C7-N8-N9-H26 -19°; C6-C7-C10-C11 177°; C7-C10-C11-O12 162° | 5.28 |
| 4 | C1-N2-C3-Br4 62°; C6-C7-N8-N9 -68°; C7-N8-N9-H26 88°; C6-C7-C10-C11 -64°; C7-C10-C11-O12 159° | 5.93 |

**C=CO[C@@H](/C=C/B(O)O)CO**

| conformer | shape | energy above the lowest (kcal/mol) |
| --- | --- | --- |
| 1 | C1-C2-O3-C4 0°; C2-O3-C4-C5 74°; O3-C4-C5-C6 -138°; C5-C6-B7-O8 -176°; C6-B7-O8-H18 180° | 0.00 |
| 2 | C1-C2-O3-C4 -174°; C2-O3-C4-C5 73°; O3-C4-C5-C6 -133°; C5-C6-B7-O8 168°; C6-B7-O8-H18 -180° | 0.47 |
| 3 | C1-C2-O3-C4 0°; C2-O3-C4-C5 75°; O3-C4-C5-C6 -136°; C5-C6-B7-O8 -180°; C6-B7-O8-H18 0° | 0.48 |

**C=CO[C@@H](/C=C\B(O)O)CO**

| conformer | shape | energy above the lowest (kcal/mol) |
| --- | --- | --- |
| 1 | C1-C2-O3-C4 0°; C2-O3-C4-C5 73°; O3-C4-C5-C6 -156°; C5-C6-B7-O8 -7°; C6-B7-O8-H18 179° | 0.00 |
| 2 | C1-C2-O3-C4 -1°; C2-O3-C4-C5 73°; O3-C4-C5-C6 -156°; C5-C6-B7-O8 -6°; C6-B7-O8-H18 179° | 2.87 |
| 3 | C1-C2-O3-C4 -168°; C2-O3-C4-C5 70°; O3-C4-C5-C6 -154°; C5-C6-B7-O8 -7°; C6-B7-O8-H18 179° | 3.93 |